Proton affinities (calculated, isolated molecules, 298.15 K, machine-learned potential, ±0.5 kcal/mol)

C[Si](C)(C)C1C=CC(CC(=O)O)C=C1:

{"ion_formed": "C[Si](C)(C)C1C=CC(CC(O)=[OH+])C=C1", "atom": "O", "proton_affinity_kcal_per_mol": 207.1}
{"ion_formed": "C[Si](C)(C)C1C=CC(CC(=O)[OH2+])C=C1", "atom": "O", "proton_affinity_kcal_per_mol": 189.1}

CC(=O)C1CN1OC(F)(F)F:

{"ion_formed": "CC(=O)C1C[NH+]1OC(F)(F)F", "atom": "N", "proton_affinity_kcal_per_mol": 199.7}
{"ion_formed": "CC(=[OH+])C1CN1OC(F)(F)F", "atom": "O", "proton_affinity_kcal_per_mol": 195.7}

C#CCC(=O)Nc1cccc(Br)c1:

{"ion_formed": "C#CCC(=[OH+])Nc1cccc(Br)c1", "atom": "O", "proton_affinity_kcal_per_mol": 208.8}

O=[N+]([O-])c1ccc2cccnc2c1:

{"ion_formed": "O=[N+]([O-])c1ccc2ccc[nH+]c2c1", "atom": "N", "proton_affinity_kcal_per_mol": 217.4}

C=CC1CC(=O)N([N+](=O)[O-])C1:

{"ion_formed": "C=CC1CC(=[OH+])N([N+](=O)[O-])C1", "atom": "O", "proton_affinity_kcal_per_mol": 202.5}

COC=CN=[N+]=[N-]:

{"ion_formed": "C[OH+]C=CN=[N+]=[N-]", "atom": "O", "proton_affinity_kcal_per_mol": 188.4}

CS(=O)(=O)c1nc(Cl)c[nH]1:

{"ion_formed": "CS(=O)(=O)c1[nH]cc(Cl)[nH+]1", "atom": "N", "proton_affinity_kcal_per_mol": 211.9}
{"ion_formed": "CS(=O)(=[OH+])c1nc(Cl)c[nH]1", "atom": "O", "proton_affinity_kcal_per_mol": 191.5}